# Calculated geometry (isolated molecules, Å, at the energy minimum)

45
C18H24O3
H -3.083 0.129 1.141
H 0.598 2.481 5.104
C 2.125 -1.609 -2.206
H -1.999 1.805 -5.211
H 0.900 -2.530 1.464
H 0.907 0.794 4.674
H -0.755 -0.854 -1.817
H 1.483 1.983 -0.219
H -3.378 -1.345 0.252
C -0.894 0.043 -1.212
C 0.439 2.238 -0.002
C -0.938 1.463 -3.238
H -2.625 1.284 -0.820
H 1.905 -0.055 -0.004
H -1.172 -2.113 0.496
C -0.246 -0.200 0.174
H 0.789 0.956 -2.184
C 1.350 -1.716 -1.096
C 0.937 1.819 4.309
H -2.991 -0.150 -1.753
H -1.222 1.479 1.086
O -0.291 2.405 -1.202
C -2.392 0.225 -0.926
H 1.967 2.068 4.063
H -0.987 1.735 3.335
H 1.438 -1.039 2.253
C -0.258 1.208 -1.968
H 2.814 -0.809 -2.419
H 0.086 2.999 2.723
O 0.519 1.069 2.101
C -0.192 1.167 0.879
C -1.299 -1.089 0.850
C -2.660 -0.539 0.391
C 0.055 1.969 3.094
C 1.168 -0.854 0.107
H 0.425 3.202 0.502
H 0.415 -4.402 -2.532
C 1.538 -1.653 1.364
H 2.568 -1.999 1.284
C 0.922 -3.476 -2.337
H 2.273 -3.010 -3.971
H -1.187 -1.097 1.934
O 0.610 -2.862 -1.161
C -1.505 1.637 -4.286
C 1.844 -2.757 -3.017
SMILES: C#C[C@H]1OC[C@H](OCC)[C@@]2([C@@H](C)c3ccco3)CCC[C@@H]12

23
C8H13OP
P 0.579 0.567 -1.503
H 2.903 -0.066 -1.165
C 0.314 0.914 2.469
H -0.603 -1.529 -2.022
H -3.817 -1.810 1.157
C -1.155 0.771 0.710
C 0.180 0.129 0.242
C 1.195 0.667 1.258
H 0.098 -0.022 2.995
H 0.105 -0.957 0.338
H 2.001 -0.039 1.449
H 1.624 1.611 0.917
H -1.661 -0.115 -2.169
C -2.206 -0.237 0.893
O -0.878 1.464 1.924
C -0.656 -0.492 -2.358
C -3.058 -1.079 1.028
H -1.507 1.523 0.000
H -0.479 -0.454 -3.432
C 2.069 -0.483 -1.727
H 0.712 1.638 3.175
H 1.894 -1.510 -1.400
H 2.346 -0.491 -2.781
SMILES: C#C[C@H]1OCC[C@@H]1P(C)C

20
C6H9NO3S
O 1.135 2.076 0.294
H 1.312 -0.260 -0.823
C 0.630 -3.291 -0.062
O -0.380 -0.612 -1.942
S 0.477 1.223 1.236
O -0.345 1.755 2.275
C -1.548 0.812 -0.526
H 0.749 -4.312 0.202
C -0.969 0.683 -1.928
H -1.713 0.712 -2.718
H -0.959 -0.595 1.064
H 1.510 0.187 2.912
H -0.210 1.450 -2.105
H -2.502 0.295 -0.462
C 0.328 -0.729 -0.718
C -0.509 0.063 0.325
N 1.629 0.270 1.913
C 0.494 -2.136 -0.375
H 2.557 0.564 1.647
H -1.687 1.844 -0.209
SMILES: C#C[C@H]1OCC[C@@H]1S(N)(=O)=O

13
C5H6OS
C 0.078 -1.776 0.024
H -0.543 -2.312 0.738
H -1.839 3.273 0.860
C -0.700 1.668 -0.264
O 1.220 0.256 -0.329
H 0.318 0.987 -1.978
H 0.725 -2.472 -0.502
S -0.980 -0.902 -1.164
H 0.288 -0.178 1.465
H 1.816 -1.028 1.113
C 0.881 -0.670 0.690
C -1.304 2.521 0.335
C 0.041 0.634 -0.989
SMILES: C#C[C@H]1OCCS1